**Enthalpies of isomers, computed (isolated molecules, 298.15 K)**

C7H9ClN6O4S3 (±1.3 kJ/mol)

isomer: relative enthalpy (kJ/mol)
- O=S(=O)(NC[C@@H](Cl)O[C@H](O)c1nc(S)cs1)c1nn[nH]n1: 0.0
- O=S(=O)(NC[C@@H](Cl)O[C@@H](O)c1nc(S)cs1)c1nn[nH]n1: 5.9

C12H16N2 (±3 kJ/mol)

- c1ncc2c(n1)CC[C@@H]1CCCC[C@@H]21: 0.0
- c1cc2c(cn1)[C@@H]1CCCC[C@@H]1NC2: 35.5

C16H28O (±1.1 kJ/mol)

- C1CCC[C@@]23CCCCO[C@@H]2CCC[C@@H]3CC1: 0.0
- C1CCC[C@@]23CCCCO[C@@H]2CCC[C@H]3CC1: 7.9
- C1CCC[C@@]23CCCCO[C@H]2CCC[C@H]3CC1: 20.4
- C1CCC[C@@]23CCCCO[C@H]2CCC[C@@H]3CC1: 26.5